Isomers (computed, isolated molecules, 298.15 K, machine-learned potential, ±1.3 kJ/mol)

**C11H15ClN2O5S**

isomer: enthalpy above the lowest of these (kJ/mol)
COC(=O)[C@@]12C[C@@H]3S[C@@](Cl)(NO)CC[C@@]3(C=O)O[C@@H]1N2: 0
COC(=O)[C@@]12C[C@@H]3S[C@](Cl)(NO)CC[C@@]3(C=O)O[C@@H]1N2: 8
COC(=O)[C@@]12C[C@@H]3S[C@](Cl)(NO)CC[C@]3(C=O)O[C@@H]1N2: 19

**C13H21NO2S**

C#CC(=C)O[C@@H](C[C@]1(S)CC[C@@H]1NC)OCC: 0
C#CC(=C)O[C@@H](C[C@@]1(S)CC[C@@H]1NC)OCC: 0
C#CC(=C)O[C@@H](C[C@@]1(S)CC[C@H]1NC)OCC: 6
C#CC(=C)O[C@@H](C[C@]1(S)CC[C@H]1NC)OCC: 8

**C6H8F3NOS**

O=C1C[C@@H](S)CCN1C(F)(F)F: 0
O=C1C[C@@H](C(F)(F)F)CCN1S: 19
C=C[C@@H](N/C=C\S)OC(F)(F)F: 145
C=C[C@@H](N)S/C=C\OC(F)(F)F: 168